Deprotonation enthalpies of C1CCC2NC2CC1 (calculated, gas phase, 298.15 K, ±0.5 kcal/mol):

ion formed: atom | deprotonation enthalpy (kcal/mol)
C1CCC2[N-]C2CC1: N | 386.3